## Conformers (calculated, gas phase, atoms numbered as in the SMILES, hydrogens last, from a machine-learned potential, ±0.4 kJ/mol)

### O=C(/C=C(/O)CO)Cc1ccc(C(F)(F)F)cc1

conformer	shape	ΔE (kJ/mol)
1	O1-C2-C3-C4 0°; C3-C4-O5-H20 180°; C3-C4-C6-O7 179°; C4-C6-O7-H23 -115°; O1-C2-C8-C9 -103°; hydrogen bond O5-H···O7 1.86 Å	0.00
2	O1-C2-C3-C4 1°; C3-C4-O5-H20 -180°; C3-C4-C6-O7 176°; C4-C6-O7-H23 152°; O1-C2-C8-C9 -100°; hydrogen bond O5-H···O7 1.85 Å	0.06
3	O1-C2-C3-C4 -1°; C3-C4-O5-H20 -180°; C3-C4-C6-O7 -178°; C4-C6-O7-H23 -172°; O1-C2-C8-C9 -101°; hydrogen bond O5-H···O7 1.85 Å	0.06
4	O1-C2-C3-C4 -2°; C3-C4-O5-H20 180°; C3-C4-C6-O7 -177°; C4-C6-O7-H23 111°; O1-C2-C8-C9 95°; hydrogen bond O5-H···O7 1.87 Å	0.27
5	O1-C2-C3-C4 1°; C3-C4-O5-H20 180°; C3-C4-C6-O7 179°; C4-C6-O7-H23 174°; O1-C2-C8-C9 -2°; hydrogen bond O5-H···O7 1.85 Å	3.01

### O=C(/C=C(/O)CO)Cc1ccc(Cl)cc1

conformer	shape	ΔE (kJ/mol)
1	O1-C2-C3-C4 2°; C3-C4-O5-H17 -180°; C3-C4-C6-O7 176°; C4-C6-O7-H20 147°; O1-C2-C8-C9 103°; hydrogen bond O5-H···O7 1.85 Å	0.00
2	O1-C2-C3-C4 -2°; C3-C4-O5-H17 180°; C3-C4-C6-O7 -177°; C4-C6-O7-H20 111°; O1-C2-C8-C9 99°; hydrogen bond O5-H···O7 1.87 Å	0.05
3	O1-C2-C3-C4 -1°; C3-C4-O5-H17 -179°; C3-C4-C6-O7 -177°; C4-C6-O7-H20 -157°; O1-C2-C8-C9 -101°; hydrogen bond O5-H···O7 1.85 Å	0.05
4	O1-C2-C3-C4 -3°; C3-C4-O5-H17 180°; C3-C4-C6-O7 -176°; C4-C6-O7-H20 -152°; O1-C2-C8-C9 104°; hydrogen bond O5-H···O7 1.85 Å	0.11
5	O1-C2-C3-C4 -1°; C3-C4-O5-H17 -179°; C3-C4-C6-O7 -179°; C4-C6-O7-H20 -169°; O1-C2-C8-C9 -102°; hydrogen bond O5-H···O7 1.85 Å	0.11

### O=C(/C=C(\O)CO)Cc1ccc(Cl)cc1

conformer	shape	ΔE (kJ/mol)
1	O1-C2-C3-C4 0°; C3-C4-O5-H17 0°; C3-C4-C6-O7 -6°; C4-C6-O7-H20 -72°; O1-C2-C8-C9 -114°; hydrogen bond O5-H···O1 1.66 Å	0.00
2	O1-C2-C3-C4 0°; C3-C4-O5-H17 0°; C3-C4-C6-O7 -129°; C4-C6-O7-H20 -52°; O1-C2-C8-C9 117°; hydrogen bond O5-H···O1 1.66 Å	1.33
3	O1-C2-C3-C4 0°; C3-C4-O5-H17 0°; C3-C4-C6-O7 1°; C4-C6-O7-H20 -177°; O1-C2-C8-C9 -101°; hydrogen bond O5-H···O1 1.66 Å	2.10
4	O1-C2-C3-C4 0°; C3-C4-O5-H17 0°; C3-C4-C6-O7 0°; C4-C6-O7-H20 -178°; O1-C2-C8-C9 -112°; hydrogen bond O5-H···O1 1.66 Å	2.36

### O=C(/C=C(/O)CO)Cc1cccs1

conformer	shape	ΔE (kJ/mol)
1	O1-C2-C3-C4 -2°; C3-C4-O5-H15 180°; C3-C4-C6-O7 -176°; C4-C6-O7-H18 108°; O1-C2-C8-C9 -128°; hydrogen bond O5-H···O7 1.87 Å	0.00
2	O1-C2-C3-C4 -1°; C3-C4-O5-H15 -180°; C3-C4-C6-O7 -177°; C4-C6-O7-H18 109°; O1-C2-C8-C9 113°; hydrogen bond O5-H···O7 1.87 Å	0.76
3	O1-C2-C3-C4 -3°; C3-C4-O5-H15 179°; C3-C4-C6-O7 -176°; C4-C6-O7-H18 -137°; O1-C2-C8-C9 -106°; hydrogen bond O5-H···O7 1.85 Å	0.80
4	O1-C2-C3-C4 1°; C3-C4-O5-H15 180°; C3-C4-C6-O7 179°; C4-C6-O7-H18 177°; O1-C2-C8-C9 -109°; hydrogen bond O5-H···O7 1.85 Å	0.84

### O=C(/C=C(\O)CO)Cc1cccs1

conformer	shape	ΔE (kJ/mol)
1	O1-C2-C3-C4 -1°; C3-C4-O5-H15 1°; C3-C4-C6-O7 -131°; C4-C6-O7-H18 -49°; O1-C2-C8-C9 134°; hydrogen bond O5-H···O1 1.66 Å	0.00
2	O1-C2-C3-C4 -1°; C3-C4-O5-H15 0°; C3-C4-C6-O7 -132°; C4-C6-O7-H18 -49°; O1-C2-C8-C9 -142°; hydrogen bond O5-H···O1 1.65 Å	0.26
3	O1-C2-C3-C4 -1°; C3-C4-O5-H15 1°; C3-C4-C6-O7 -130°; C4-C6-O7-H18 -50°; O1-C2-C8-C9 -123°; hydrogen bond O5-H···O1 1.66 Å	1.18
4	O1-C2-C3-C4 -2°; C3-C4-O5-H15 1°; C3-C4-C6-O7 -131°; C4-C6-O7-H18 -50°; O1-C2-C8-C9 106°; hydrogen bond O5-H···O1 1.66 Å	1.29
5	O1-C2-C3-C4 0°; C3-C4-O5-H15 0°; C3-C4-C6-O7 -3°; C4-C6-O7-H18 173°; O1-C2-C8-C9 138°; hydrogen bond O5-H···O1 1.65 Å	2.25

### O=C(/C=C(/O)Cc1ccccc1)CCCO

conformer	shape	ΔE (kJ/mol)
1	O1-C2-C3-C4 0°; C3-C4-O5-H18 178°; C3-C4-C6-C7 -168°; C4-C6-C7-C8 -88°; O1-C2-C13-C14 9°; hydrogen bond O16-H···O1 1.94 Å	0.00
2	O1-C2-C3-C4 4°; C3-C4-O5-H18 3°; C3-C4-C6-C7 -97°; C4-C6-C7-C8 -80°; O1-C2-C13-C14 8°; hydrogen bond O16-H···O1 1.85 Å	1.62
3	O1-C2-C3-C4 -5°; C3-C4-O5-H18 174°; C3-C4-C6-C7 -155°; C4-C6-C7-C8 -98°; O1-C2-C13-C14 -86°; hydrogen bond O16-H···O1 1.98 Å	3.09
4	O1-C2-C3-C4 -4°; C3-C4-O5-H18 175°; C3-C4-C6-C7 -160°; C4-C6-C7-C8 -96°; O1-C2-C13-C14 7°	5.71
5	O1-C2-C3-C4 6°; C3-C4-O5-H18 3°; C3-C4-C6-C7 -100°; C4-C6-C7-C8 92°; O1-C2-C13-C14 -8°	10.36